Geometry and vibrations (computed, isolated molecules, Å, at the energy minimum)

Cc1ncncc1C(=O)O, C6H6N2O2:

16
C6H6N2O2
H 1.631 -0.034 -2.029
C -0.545 -2.190 -1.027
H -0.520 0.321 2.433
C 0.856 -0.480 -1.423
C -1.269 0.135 1.667
H -0.925 -3.162 -1.313
C 0.367 0.192 -0.306
H -2.014 -0.565 2.031
N -1.089 -1.645 0.059
N 0.411 -1.677 -1.799
C 0.904 1.522 0.064
O 0.554 2.185 1.007
H -1.729 1.098 1.450
C -0.640 -0.443 0.440
H 2.146 2.803 -0.465
O 1.863 1.940 -0.790

Harmonic vibrations (cm^-1): 33, 120, 175, 223, 229, 348, 384, 397, 508, 512, 572, 599, 673, 746, 750, 794, 879, 966, 1005, 1025, 1067, 1087, 1167, 1207, 1231, 1274, 1305, 1388, 1417, 1436, 1464, 1486, 1496, 1597, 1625, 1801, 3063, 3132, 3168, 3192, 3208, 3778
Zero-point energy: 3.256 eV
Entropy at 298.15 K (vibrations below 60 cm^-1 counted as 60): 381.1 J/(mol K)
Rotational constants (GHz): 2.295, 1.253, 0.814

C=CCC/C(=N\C)c1ccc(Cl)cc1, C12H14ClN:

28
C12H14ClN
C 2.590 -0.612 2.867
C -0.440 -0.121 -1.306
H -0.551 0.224 -2.333
C 2.075 1.147 1.325
H -2.892 -0.998 -2.433
H -3.816 -3.001 -1.416
N 0.587 2.072 -0.818
H 0.351 -1.680 0.595
H -1.726 -0.549 0.386
H -3.024 -2.564 0.195
C 2.776 0.696 2.431
C 0.448 0.832 -0.543
H 3.461 1.344 2.957
H -2.295 0.746 -0.648
C 1.719 -1.466 2.210
H 0.327 2.294 -2.893
H 1.585 -2.477 2.562
C -0.123 2.631 -1.956
C -2.695 -1.216 -1.388
C -1.827 -0.242 -0.656
C 1.190 0.308 0.638
H 0.021 -1.107 -1.357
Cl 3.460 -1.178 4.252
C 1.027 -1.001 1.096
H -1.182 2.366 -1.974
C -3.204 -2.320 -0.844
H -0.042 3.713 -1.918
H 2.200 2.159 0.971

Harmonic vibrations (cm^-1): 27, 38, 67, 71, 98, 125, 144, 169, 216, 250, 288, 320, 338, 375, 416, 427, 466, 504, 512, 619, 641, 666, 696, 736, 781, 798, 840, 858, 938, 940, 968, 972, 1002, 1010, 1026, 1032, 1040, 1088, 1101, 1120, 1122, 1136, 1163, 1198, 1222, 1275, 1305, 1312, 1324, 1328, 1339, 1370, 1427, 1433, 1460, 1487, 1495, 1515, 1526, 1534, 1612, 1640, 1685, 1694, 3015, 3032, 3067, 3080, 3080, 3112, 3130, 3139, 3146, 3197, 3205, 3215, 3221, 3237
Zero-point energy: 6.274 eV
Entropy at 298.15 K (vibrations below 60 cm^-1 counted as 60): 504.0 J/(mol K)
Rotational constants (GHz): 0.959, 0.294, 0.230

CS(=O)(=O)[C@H]1[C@H]2[C@@H](NC[C@H]2[N+](=O)[O-])N[C@H]1F, C7H12FN3O4S:

28
C7H12FN3O4S
N -0.009 1.833 1.278
C -0.790 0.682 1.649
H 1.846 1.043 0.626
N 2.068 -0.984 -1.405
C 0.909 1.448 0.232
C 0.135 0.361 -0.480
O 2.546 -1.526 -2.385
H -1.689 -2.572 2.291
O -2.549 -0.941 -0.694
N 1.267 2.374 -0.830
C -0.366 -0.463 0.686
O 2.424 -1.176 -0.249
H 1.490 1.848 -2.872
S -1.609 -1.628 0.140
H 0.484 -0.319 -2.539
C 1.012 0.041 -1.664
H 0.432 -1.054 1.134
F -2.143 0.963 1.496
H -2.945 -1.300 2.047
C 1.715 1.445 -1.889
H -0.746 0.856 -0.904
H 0.418 2.842 -1.131
H -0.670 0.411 2.697
C -2.425 -2.148 1.613
H 2.793 1.305 -1.819
H -3.130 -2.915 1.301
O -0.871 -2.737 -0.391
H 0.404 2.310 2.063

Harmonic vibrations (cm^-1): 39, 42, 67, 94, 104, 141, 171, 203, 207, 234, 268, 274, 311, 341, 354, 419, 440, 483, 537, 548, 559, 600, 654, 690, 730, 758, 785, 800, 863, 880, 894, 923, 929, 972, 976, 985, 1005, 1035, 1064, 1081, 1105, 1152, 1177, 1189, 1211, 1220, 1249, 1256, 1279, 1293, 1330, 1347, 1351, 1365, 1381, 1384, 1395, 1406, 1412, 1439, 1461, 1468, 1471, 1486, 1500, 1613, 3023, 3038, 3061, 3077, 3085, 3108, 3147, 3164, 3164, 3183, 3491, 3602
Zero-point energy: 5.923 eV
Entropy at 298.15 K (vibrations below 60 cm^-1 counted as 60): 507.6 J/(mol K)
Rotational constants (GHz): 0.702, 0.448, 0.325

CS(=O)(=O)[C@H]1[C@H]2[C@@H](NC[C@H]2[N+](=O)[O-])N[C@@H]1F, C7H12FN3O4S:

28
C7H12FN3O4S
H -2.848 1.260 0.412
H 1.719 -1.083 1.680
H -0.131 -0.526 -1.461
S 1.516 1.152 -1.339
C -1.249 1.232 -0.856
H 0.422 1.955 -3.265
H -1.843 -0.990 0.549
C 1.305 1.349 -3.078
H 0.190 -1.242 3.542
C 0.023 0.340 -0.820
C 0.090 -0.035 0.646
H -1.060 0.540 2.882
N 0.682 -2.498 0.608
O 1.445 -3.364 1.000
F -2.095 0.715 -1.846
C -1.379 -0.111 1.010
H 0.458 0.846 1.184
H 1.218 0.368 -3.537
H -1.066 2.266 -1.137
C 0.689 -1.215 1.372
H -0.771 -2.339 2.555
O 1.550 2.452 -0.734
N -1.372 -0.322 2.445
O -0.109 -2.623 -0.318
O 2.584 0.225 -1.105
C -0.319 -1.349 2.589
N -1.846 1.137 0.451
H 2.197 1.860 -3.432

Harmonic vibrations (cm^-1): 33, 41, 51, 93, 96, 121, 169, 196, 220, 228, 268, 280, 305, 345, 380, 407, 424, 483, 513, 533, 570, 615, 664, 695, 728, 752, 781, 811, 868, 878, 894, 924, 964, 969, 978, 992, 1006, 1023, 1046, 1105, 1122, 1155, 1176, 1184, 1210, 1213, 1244, 1256, 1265, 1287, 1328, 1348, 1357, 1367, 1370, 1381, 1398, 1399, 1413, 1434, 1450, 1460, 1463, 1479, 1500, 1611, 3017, 3033, 3061, 3077, 3112, 3117, 3148, 3166, 3167, 3175, 3488, 3569
Zero-point energy: 5.917 eV
Entropy at 298.15 K (vibrations below 60 cm^-1 counted as 60): 510.8 J/(mol K)
Rotational constants (GHz): 0.660, 0.425, 0.337

CS(=O)(=O)[C@H]1[C@@H]2[C@H](NC[C@@H]2[N+](=O)[O-])N[C@H]1F, C7H12FN3O4S:

28
C7H12FN3O4S
H 1.739 -2.425 -1.028
C -0.020 -1.403 -0.470
O -1.778 0.846 -1.186
H 1.553 0.263 1.853
H -1.510 -2.587 -1.213
N 1.347 -1.888 -0.267
F 2.458 -0.064 -1.216
N -1.141 -2.305 -0.318
C 2.116 -0.710 -0.011
H 0.169 1.768 -1.625
H 1.936 2.102 -1.739
C -2.189 -1.584 0.456
H 3.065 -0.927 0.468
O 2.483 2.451 0.906
H -2.439 -2.145 1.354
C 1.185 0.216 0.827
C -1.602 -0.211 0.890
N -2.140 0.855 -0.013
H -0.029 -1.295 1.564
C -0.133 -0.549 0.767
H -1.914 0.091 1.883
H -3.102 -1.450 -0.124
H -0.092 -0.817 -1.390
C 1.010 2.325 -1.226
H 0.790 3.391 -1.246
O -2.962 1.615 0.456
O 0.007 2.454 1.155
S 1.193 1.984 0.493

Harmonic vibrations (cm^-1): 41, 56, 77, 95, 142, 145, 158, 165, 233, 248, 263, 286, 325, 356, 364, 406, 420, 474, 512, 544, 591, 623, 656, 679, 748, 761, 794, 804, 862, 874, 878, 912, 938, 951, 984, 989, 1006, 1029, 1039, 1062, 1126, 1161, 1166, 1184, 1195, 1227, 1245, 1264, 1288, 1312, 1326, 1355, 1358, 1364, 1371, 1376, 1396, 1412, 1420, 1437, 1442, 1458, 1468, 1483, 1515, 1618, 3010, 3045, 3063, 3073, 3081, 3110, 3138, 3169, 3175, 3219, 3559, 3573
Zero-point energy: 5.931 eV
Entropy at 298.15 K (vibrations below 60 cm^-1 counted as 60): 503.2 J/(mol K)
Rotational constants (GHz): 0.682, 0.515, 0.357

C1CC[C@H]2OCCNC[C@@H]2C1, C9H17NO:

28
C9H17NO
H 2.965 1.962 -0.914
H 1.579 0.394 -2.282
H -1.631 -0.888 -1.798
H 0.038 1.738 2.230
H 2.019 -0.334 -0.744
H -2.670 -2.082 -0.302
H 1.366 2.608 -1.238
C 0.191 1.698 1.151
H -0.013 -1.324 -2.337
H -1.842 -3.279 0.708
H 0.450 -0.422 1.093
H -0.618 1.072 -1.306
H 1.925 2.987 1.127
C -0.603 -1.060 -1.458
C -1.734 -1.293 1.453
C 1.649 1.984 0.799
O -1.548 0.050 1.049
H -2.687 -1.324 1.982
H -0.939 -1.580 2.150
H -0.466 -3.043 -1.052
H 2.288 1.285 1.346
N -0.563 -2.187 -0.526
C -0.046 0.244 -0.871
C 1.905 1.825 -0.696
C -0.212 0.326 0.643
C 1.429 0.466 -1.202
C -1.767 -2.271 0.295
H -0.465 2.448 0.700

Harmonic vibrations (cm^-1): 90, 116, 193, 243, 282, 303, 340, 368, 404, 410, 470, 485, 528, 565, 627, 790, 799, 836, 846, 868, 891, 909, 925, 969, 991, 1012, 1037, 1068, 1080, 1104, 1118, 1130, 1158, 1167, 1176, 1204, 1239, 1262, 1269, 1282, 1309, 1317, 1336, 1342, 1359, 1372, 1378, 1382, 1389, 1400, 1409, 1426, 1437, 1480, 1491, 1493, 1493, 1497, 1502, 1503, 1510, 2959, 2972, 3000, 3006, 3012, 3019, 3020, 3024, 3034, 3063, 3067, 3072, 3075, 3080, 3090, 3090, 3557
Zero-point energy: 7.037 eV
Entropy at 298.15 K (vibrations below 60 cm^-1 counted as 60): 395.8 J/(mol K)
Rotational constants (GHz): 2.011, 0.872, 0.670